Electron affinities of radicals (calculated, isolated molecules, 298.15 K, from a machine-learned potential, ±0.02 eV):

| radical | anion | electron affinity (eV) |
| --- | --- | --- |
| [C]#CCC(C)(O)OC | [C-]#CCC(C)(O)OC | 3.251 |
| C#CCC(C)([O])OC | C#CCC(C)([O-])OC | 2.670 |
| [CH2]C(=O)OC1OC1Br | [CH2-]C(=O)OC1OC1Br | 2.471 |